Reaction thermochemistry, computed (gas phase, 298.15 K, ±2 to 5 kJ/mol)

reaction: heat of reaction (kJ/mol)
methylamine (CN) + Cc1nc2c(nc1CN)C(C)CCC2 → CC1CCCc2nc(CN)c(CN)nc21 + methane (C): -19
CC1CCCc2nc(CN)c(C(N)Cl)nc21 + hydrogen chloride (Cl) → CC1CCCc2nc(CN)c(CN)nc21 + chlorine (ClCl): 146
methylamine (CN) + Cc1nc2c(nc1CN)CCCC2C → CC1CCCc2nc(CN)c(CN)nc21 + methane (C): -19
CC1(Cl)CCCc2nc(CN)c(CN)nc21 + hydrogen chloride (Cl) → CC1CCCc2nc(CN)c(CN)nc21 + chlorine (ClCl): 134
CCOc1onc(Cl)c1F + hydrogen chloride (Cl) → CCOc1oncc1F + chlorine (ClCl): 107
Fc1cnoc1OCCCl + hydrogen chloride (Cl) → CCOc1oncc1F + chlorine (ClCl): 108
ethane (CC) + COc1oncc1F → CCOc1oncc1F + methane (C): -26
CCOc1onc([N+](=O)[O-])c1F + water (O) → CCOc1oncc1F + nitric acid (O[N+](=O)[O-]): 78
CC(Cl)Oc1oncc1F + hydrogen chloride (Cl) → CCOc1oncc1F + chlorine (ClCl): 129
C#CCC(C=C)CCC1CC=CCC1 → C#CCC(C=C)CCC=C + 1,3-butadiene (C=CC=C): 165
C#CCC(C)C=C + 1-butene (C=CCC) → C#CCC(C=C)CCC=C + methane (C): -12
C#CCC(C=C)CCC(Br)CBr → C#CCC(C=C)CCC=C + bromine (BrBr): 121
C#CCC(CCC=C)C(Br)CBr → C#CCC(C=C)CCC=C + bromine (BrBr): 120
C#CCC(C=C)CCCCO → C#CCC(C=C)CCC=C + water (O): 34
C#CCC(C=C)CCC(C)Cl → C#CCC(C=C)CCC=C + hydrogen chloride (Cl): 74
C#CCC(Cl)(C=C)CCC=C + hydrogen chloride (Cl) → C#CCC(C=C)CCC=C + chlorine (ClCl): 130
C=CCCC(C=C)CC=C → C#CCC(C=C)CCC=C + hydrogen ([H][H]): 166
COc1c(C#N)cc(SC)cc1C=NO + water (O) → COc1c(C#N)cc(SC)cc1C=O + hydroxylamine (NO): 57
CSc1cc(C#N)c(OCCl)c(C=O)c1 + hydrogen chloride (Cl) → COc1c(C#N)cc(SC)cc1C=O + chlorine (ClCl): 129
COc1c(C#N)cc(SC)c([N+](=O)[O-])c1C=O + water (O) → COc1c(C#N)cc(SC)cc1C=O + nitric acid (O[N+](=O)[O-]): 77
COc1c(C#N)cc(S(C)=O)cc1C=O + water (O) → COc1c(C#N)cc(SC)cc1C=O + hydrogen peroxide (OO): 207
COc1c(C#N)cc(SC)c(Cl)c1C=O + hydrogen chloride (Cl) → COc1c(C#N)cc(SC)cc1C=O + chlorine (ClCl): 94
COc1c(C#N)cc(SC)cc1C(O)O → COc1c(C#N)cc(SC)cc1C=O + water (O): 27
CN=Cc1cc(SC)cc(C#N)c1OC + water (O) → COc1c(C#N)cc(SC)cc1C=O + methylamine (CN): 28
COc1c(C#N)cc(SC)cc1C(O)C#N → COc1c(C#N)cc(SC)cc1C=O + hydrogen cyanide (C#N): 46
O=C1NC(=O)C(Cl)(CCO)N1 + hydrogen chloride (Cl) → O=C1NC(=O)C(CCO)N1 + chlorine (ClCl): 122
O=C1NC(=O)C(C(Cl)CO)N1 + hydrogen chloride (Cl) → O=C1NC(=O)C(CCO)N1 + chlorine (ClCl): 119
C=CC1NC(=O)NC1=O + water (O) → O=C1NC(=O)C(CCO)N1: -50
CCC1NC(=O)NC1=O + methanol (CO) → O=C1NC(=O)C(CCO)N1 + methane (C): -31
CC1NC(=O)NC1=O + ethanol (CCO) → O=C1NC(=O)C(CCO)N1 + methane (C): -20
O=CCC1NC(=O)NC1=O + hydrogen ([H][H]) → O=C1NC(=O)C(CCO)N1: -74
OCc1ccnc(C=NO)n1 + water (O) → O=Cc1nccc(CO)n1 + hydroxylamine (NO): 65
O=Cc1nccc(C(O)Cl)n1 + hydrogen chloride (Cl) → O=Cc1nccc(CO)n1 + chlorine (ClCl): 135
OCc1ccnc(CO)n1 → O=Cc1nccc(CO)n1 + hydrogen ([H][H]): 94
N#CC(O)c1nccc(CO)n1 → O=Cc1nccc(CO)n1 + hydrogen cyanide (C#N): 65
O=Cc1nc(Cl)cc(CO)n1 + hydrogen chloride (Cl) → O=Cc1nccc(CO)n1 + chlorine (ClCl): 124
O=Cc1ncc(Cl)c(CO)n1 + hydrogen chloride (Cl) → O=Cc1nccc(CO)n1 + chlorine (ClCl): 116
O=Cc1ccnc(C=O)n1 + hydrogen ([H][H]) → O=Cc1nccc(CO)n1: -84
CCC(=O)Br + methylamine (CN) → NCCC(=O)Br + methane (C): -21
CC(=O)Br + ethylamine (CCN) → NCCC(=O)Br + methane (C): -16
NCCC(=O)Cl + hydrogen bromide (Br) → NCCC(=O)Br + hydrogen chloride (Cl): -4
NC(Cl)CC(=O)Br + hydrogen chloride (Cl) → NCCC(=O)Br + chlorine (ClCl): 139
NCC(Cl)C(=O)Br + hydrogen chloride (Cl) → NCCC(=O)Br + chlorine (ClCl): 105
N#CC(C=O)NC(=O)c1ccccc1 + hydrogen ([H][H]) → N#CC(CO)NC(=O)c1ccccc1: -91
ethanol (CCO) + N#CCNC(=O)c1ccccc1 → N#CC(CO)NC(=O)c1ccccc1 + methane (C): -28
NC(=O)C(CO)NC(=O)c1ccccc1 → N#CC(CO)NC(=O)c1ccccc1 + water (O): 114
N#CC(CO)NC(=O)c1ccc(Cl)cc1 + hydrogen chloride (Cl) → N#CC(CO)NC(=O)c1ccccc1 + chlorine (ClCl): 122
N#CC(CO)NC(=O)c1ccccc1[N+](=O)[O-] + water (O) → N#CC(CO)NC(=O)c1ccccc1 + nitric acid (O[N+](=O)[O-]): 101
N#CC(CO)NC(=O)c1cccc([N+](=O)[O-])c1 + water (O) → N#CC(CO)NC(=O)c1ccccc1 + nitric acid (O[N+](=O)[O-]): 122
N#CC(NC(=O)c1ccccc1)C(O)Cl + hydrogen chloride (Cl) → N#CC(CO)NC(=O)c1ccccc1 + chlorine (ClCl): 134
C=C(C#N)NC(=O)c1ccccc1 + water (O) → N#CC(CO)NC(=O)c1ccccc1: -30
O=C(NCS(=O)(=O)C1CCCCC1CO)c1ccc(Cl)cc1 + hydrogen chloride (Cl) → O=C(NCS(=O)(=O)C1CCCCC1CO)c1ccccc1 + chlorine (ClCl): 109
C=C1CCCCC1S(=O)(=O)CNC(=O)c1ccccc1 + water (O) → O=C(NCS(=O)(=O)C1CCCCC1CO)c1ccccc1: -50
CC1CCCCC1S(=O)(=O)CNC(=O)c1ccccc1 + methanol (CO) → O=C(NCS(=O)(=O)C1CCCCC1CO)c1ccccc1 + methane (C): -34
O=C(NCS(=O)(=O)C1C(Cl)CCCC1CO)c1ccccc1 + hydrogen chloride (Cl) → O=C(NCS(=O)(=O)C1CCCCC1CO)c1ccccc1 + chlorine (ClCl): 105
O=C(NCS(=O)(=O)C1CC(Cl)CCC1CO)c1ccccc1 + hydrogen chloride (Cl) → O=C(NCS(=O)(=O)C1CCCCC1CO)c1ccccc1 + chlorine (ClCl): 136
NCS(=O)(=O)C1CCCCC1CO + benzoic acid (O=C(O)c1ccccc1) → O=C(NCS(=O)(=O)C1CCCCC1CO)c1ccccc1 + water (O): -22
O=CC1CCCCC1S(=O)(=O)CNC(=O)c1ccccc1 + hydrogen ([H][H]) → O=C(NCS(=O)(=O)C1CCCCC1CO)c1ccccc1: -84
toluene (Cc1ccccc1) + O=CNCS(=O)(=O)C1CCCCC1CO → O=C(NCS(=O)(=O)C1CCCCC1CO)c1ccccc1 + methane (C): -54
C=CCC(C=C)CC(C(Br)CBr)N(C)C → C=CCC(C=C)CC(C=C)N(C)C + bromine (BrBr): 118
C=CCC(CC(C=C)N(C)C)C(Br)CBr → C=CCC(C=C)CC(C=C)N(C)C + bromine (BrBr): 117
C=CC(CCCCl)CC(C=C)N(C)C → C=CCC(C=C)CC(C=C)N(C)C + hydrogen chloride (Cl): 59
C=CCC(C=C)CC(Cl)(C=C)N(C)C + hydrogen chloride (Cl) → C=CCC(C=C)CC(C=C)N(C)C + chlorine (ClCl): 140
C=CCC(CCO)CC(C=C)N(C)C → C=CCC(C=C)CC(C=C)N(C)C + water (O): 33
C=CCC(C=C)C(Cl)C(C=C)N(C)C + hydrogen chloride (Cl) → C=CCC(C=C)CC(C=C)N(C)C + chlorine (ClCl): 118
C=CCC(C=C)CC(CC)N(C)C → C=CCC(C=C)CC(C=C)N(C)C + hydrogen ([H][H]): 124
C=CCC(C=C)CC(CCCl)N(C)C → C=CCC(C=C)CC(C=C)N(C)C + hydrogen chloride (Cl): 65
CCc1cnc(C)nc1 + methanol (CO) → CCc1cnc(CO)nc1 + methane (C): -27
CCc1cnc(C=O)nc1 + hydrogen ([H][H]) → CCc1cnc(CO)nc1: -93
CCc1cnc(CO)nc1Cl + hydrogen chloride (Cl) → CCc1cnc(CO)nc1 + chlorine (ClCl): 132
OCc1ncc(CCCl)cn1 + hydrogen chloride (Cl) → CCc1cnc(CO)nc1 + chlorine (ClCl): 117
CCc1cnc(CO)nc1[N+](=O)[O-] + water (O) → CCc1cnc(CO)nc1 + nitric acid (O[N+](=O)[O-]): 108
CC(Cl)c1cnc(CO)nc1 + hydrogen chloride (Cl) → CCc1cnc(CO)nc1 + chlorine (ClCl): 120
ethane (CC) + Cc1cnc(CO)nc1 → CCc1cnc(CO)nc1 + methane (C): -11
acetone (CC(C)=O) + O=CC[SiH3] → CC(=O)C(=O)C[SiH3] + methane (C): -23
CC(=NO)C(=O)C[SiH3] + water (O) → CC(=O)C(=O)C[SiH3] + hydroxylamine (NO): 62
CN=C(C[SiH3])C(C)=O + water (O) → CC(=O)C(=O)C[SiH3] + methylamine (CN): 19
COC(C)(O)C(=O)C[SiH3] → CC(=O)C(=O)C[SiH3] + methanol (CO): 50
CC(O)(O)C(=O)C[SiH3] → CC(=O)C(=O)C[SiH3] + water (O): 32
CC(O)C(=O)C[SiH3] → CC(=O)C(=O)C[SiH3] + hydrogen ([H][H]): 77
CC(O)(C#N)C(=O)C[SiH3] → CC(=O)C(=O)C[SiH3] + hydrogen cyanide (C#N): 53
COC(O)(C[SiH3])C(C)=O → CC(=O)C(=O)C[SiH3] + methanol (CO): 44